Bonds broken and formed (calculated, gas phase, 298.15 K, bond dissociation enthalpies in kJ/mol, ±2 kJ/mol)

CNc1ncnc(S)n1 + CCl -> C + CNc1nc(S)nc(Cl)n1; broken H-C in CNc1ncnc(S)n1 450, C-Cl in CCl 350; formed H-C in C 438, C-Cl in CNc1nc(S)nc(Cl)n1 389; ΔH 800 - 827 = -27 kJ/mol